# Bond dissociation enthalpies, calculated (gas phase, 298.15 K, ±0.02 eV)

## CCc1nccc(-c2ccccc2)n1

{"bond": "C-C", "radicals_formed": "CCc1n[c]ccn1 + [c]1ccccc1 (phenyl radical)", "bond_dissociation_enthalpy_ev": 4.932}
{"bond": "C-H", "radicals_formed": "CCc1nc[c]c(-c2ccccc2)n1 + [H] (hydrogen atom)", "bond_dissociation_enthalpy_ev": 4.902}
{"bond": "C-H", "radicals_formed": "CCc1nccc(-c2cc[c]cc2)n1 + [H] (hydrogen atom)", "bond_dissociation_enthalpy_ev": 4.896}
{"bond": "C-H", "radicals_formed": "CCc1nccc(-c2c[c]ccc2)n1 + [H] (hydrogen atom)", "bond_dissociation_enthalpy_ev": 4.886}
{"bond": "C-H", "radicals_formed": "CCc1nccc(-c2[c]cccc2)n1 + [H] (hydrogen atom)", "bond_dissociation_enthalpy_ev": 4.837}
{"bond": "C-H", "radicals_formed": "CCc1n[c]cc(-c2ccccc2)n1 + [H] (hydrogen atom)", "bond_dissociation_enthalpy_ev": 4.616}
{"bond": "C-H", "radicals_formed": "[CH2]Cc1nccc(-c2ccccc2)n1 + [H] (hydrogen atom)", "bond_dissociation_enthalpy_ev": 4.430}
{"bond": "C-C", "radicals_formed": "[CH2]C (ethyl radical) + [c]1nccc(-c2ccccc2)n1", "bond_dissociation_enthalpy_ev": 4.391}
{"bond": "C-H", "radicals_formed": "C[CH]c1nccc(-c2ccccc2)n1 + [H] (hydrogen atom)", "bond_dissociation_enthalpy_ev": 3.840}
{"bond": "C-C", "radicals_formed": "[CH3] (methyl radical) + [CH2]c1nccc(-c2ccccc2)n1", "bond_dissociation_enthalpy_ev": 3.490}

## CCc1nccc(C(=O)OC)n1

{"bond": "C-H", "radicals_formed": "CCc1nc[c]c(C(=O)OC)n1 + [H] (hydrogen atom)", "bond_dissociation_enthalpy_ev": 5.044}
{"bond": "C-H", "radicals_formed": "CCc1n[c]cc(C(=O)OC)n1 + [H] (hydrogen atom)", "bond_dissociation_enthalpy_ev": 4.628}
{"bond": "C-H", "radicals_formed": "[CH2]Cc1nccc(C(=O)OC)n1 + [H] (hydrogen atom)", "bond_dissociation_enthalpy_ev": 4.433}
{"bond": "C-C", "radicals_formed": "[CH2]C (ethyl radical) + COC(=O)c1ccn[c]n1", "bond_dissociation_enthalpy_ev": 4.428}
{"bond": "C-O", "radicals_formed": "CCc1nccc([C]=O)n1 + C[O] (methoxy radical)", "bond_dissociation_enthalpy_ev": 4.394}
{"bond": "C-H", "radicals_formed": "[CH2]OC(=O)c1ccnc(CC)n1 + [H] (hydrogen atom)", "bond_dissociation_enthalpy_ev": 4.305}
{"bond": "C-C", "radicals_formed": "CCc1n[c]ccn1 + CO[C]=O", "bond_dissociation_enthalpy_ev": 4.258}
{"bond": "C-O", "radicals_formed": "CCc1nccc(C([O])=O)n1 + [CH3] (methyl radical)", "bond_dissociation_enthalpy_ev": 3.834}
{"bond": "C-H", "radicals_formed": "C[CH]c1nccc(C(=O)OC)n1 + [H] (hydrogen atom)", "bond_dissociation_enthalpy_ev": 3.825}
{"bond": "C-C", "radicals_formed": "[CH3] (methyl radical) + [CH2]c1nccc(C(=O)OC)n1", "bond_dissociation_enthalpy_ev": 3.487}

## CCc1nccc(C(C)C)n1

{"bond": "C-H", "radicals_formed": "CCc1nc[c]c(C(C)C)n1 + [H] (hydrogen atom)", "bond_dissociation_enthalpy_ev": 4.953}
{"bond": "C-H", "radicals_formed": "CCc1n[c]cc(C(C)C)n1 + [H] (hydrogen atom)", "bond_dissociation_enthalpy_ev": 4.600}
{"bond": "C-H", "radicals_formed": "[CH2]C(C)c1ccnc(CC)n1 + [H] (hydrogen atom)", "bond_dissociation_enthalpy_ev": 4.441}
{"bond": "C-H", "radicals_formed": "[CH2]Cc1nccc(C(C)C)n1 + [H] (hydrogen atom)", "bond_dissociation_enthalpy_ev": 4.421}
{"bond": "C-C", "radicals_formed": "[CH2]C (ethyl radical) + CC(C)c1ccn[c]n1", "bond_dissociation_enthalpy_ev": 4.386}
{"bond": "C-C", "radicals_formed": "CCc1n[c]ccn1 + C[CH]C (isopropyl radical)", "bond_dissociation_enthalpy_ev": 4.241}
{"bond": "C-H", "radicals_formed": "C[CH]c1nccc(C(C)C)n1 + [H] (hydrogen atom)", "bond_dissociation_enthalpy_ev": 3.843}
{"bond": "C-H", "radicals_formed": "CCc1nccc([C](C)C)n1 + [H] (hydrogen atom)", "bond_dissociation_enthalpy_ev": 3.758}
{"bond": "C-C", "radicals_formed": "[CH3] (methyl radical) + [CH2]c1nccc(C(C)C)n1", "bond_dissociation_enthalpy_ev": 3.492}
{"bond": "C-C", "radicals_formed": "C[CH]c1ccnc(CC)n1 + [CH3] (methyl radical)", "bond_dissociation_enthalpy_ev": 3.374}

## CCc1nccc(N(C)C)n1

{"bond": "C-H", "radicals_formed": "CCc1nc[c]c(N(C)C)n1 + [H] (hydrogen atom)", "bond_dissociation_enthalpy_ev": 4.883}
{"bond": "C-H", "radicals_formed": "CCc1n[c]cc(N(C)C)n1 + [H] (hydrogen atom)", "bond_dissociation_enthalpy_ev": 4.620}
{"bond": "C-H", "radicals_formed": "[CH2]Cc1nccc(N(C)C)n1 + [H] (hydrogen atom)", "bond_dissociation_enthalpy_ev": 4.428}
{"bond": "C-C", "radicals_formed": "[CH2]C (ethyl radical) + CN(C)c1ccn[c]n1", "bond_dissociation_enthalpy_ev": 4.348}
{"bond": "C-N", "radicals_formed": "CCc1n[c]ccn1 + C[N]C", "bond_dissociation_enthalpy_ev": 4.266}
{"bond": "C-H", "radicals_formed": "[CH2]N(C)c1ccnc(CC)n1 + [H] (hydrogen atom)", "bond_dissociation_enthalpy_ev": 3.952}
{"bond": "C-H", "radicals_formed": "C[CH]c1nccc(N(C)C)n1 + [H] (hydrogen atom)", "bond_dissociation_enthalpy_ev": 3.867}
{"bond": "C-C", "radicals_formed": "[CH3] (methyl radical) + [CH2]c1nccc(N(C)C)n1", "bond_dissociation_enthalpy_ev": 3.508}
{"bond": "C-N", "radicals_formed": "CCc1nccc([N]C)n1 + [CH3] (methyl radical)", "bond_dissociation_enthalpy_ev": 3.412}